## Vibrations, calculated (isolated molecules, harmonic)

### O=[N+]([O-])c1ccc(C[C@@H](O)Br)cc1, C8H8BrNO3

Vibrational wavenumbers, cm⁻¹: 33, 45, 62, 85, 136, 189, 263, 293, 316, 358, 388, 418, 438, 476, 529, 562, 581, 641, 675, 721, 769, 815, 857, 870, 889, 929, 969, 988, 1000, 1036, 1117, 1133, 1135, 1198, 1200, 1230, 1245, 1275, 1336, 1348, 1378, 1387, 1440, 1449, 1482, 1536, 1587, 1650, 1655, 3049, 3119, 3153, 3184, 3203, 3235, 3236, 3776
Zero-point energy: 407 kJ/mol
Entropy at 298.15 K (vibrations below 60 cm^-1 counted as 60): 463.2 J/(mol K)
Rotational constants (GHz): 1.331, 0.267, 0.243

### O=[N+]([O-])c1nc(F)co1, C3HFN2O3

Vibrational wavenumbers, cm⁻¹: 51, 166, 204, 357, 398, 451, 568, 629, 678, 705, 750, 771, 841, 989, 1031, 1139, 1232, 1330, 1359, 1402, 1592, 1624, 1660, 3323
Zero-point energy: 139 kJ/mol
Entropy at 298.15 K (vibrations below 60 cm^-1 counted as 60): 350.0 J/(mol K)
Rotational constants (GHz): 4.632, 1.139, 0.914

### C=C/C=C(\Oc1ccccc1)C(=O)NC(C)=O, C13H13NO3

Vibrational wavenumbers, cm⁻¹: 17, 31, 35, 48, 86, 94, 130, 156, 178, 192, 213, 228, 282, 324, 338, 389, 417, 419, 458, 506, 525, 572, 590, 604, 624, 692, 702, 716, 753, 766, 793, 833, 838, 847, 911, 928, 934, 950, 982, 993, 1002, 1017, 1027, 1041, 1045, 1067, 1096, 1102, 1172, 1188, 1211, 1227, 1244, 1298, 1314, 1324, 1342, 1358, 1418, 1459, 1460, 1481, 1492, 1511, 1529, 1642, 1643, 1652, 1695, 1761, 1783, 3070, 3146, 3151, 3180, 3183, 3188, 3195, 3195, 3204, 3209, 3216, 3249, 3592
Zero-point energy: 619 kJ/mol
Entropy at 298.15 K (vibrations below 60 cm^-1 counted as 60): 540.4 J/(mol K)
Rotational constants (GHz): 0.483, 0.397, 0.251

### C#Cc1ccc(O)nc1B(O)O, C7H6BNO3

Vibrational wavenumbers, cm⁻¹: 42, 84, 144, 160, 178, 244, 332, 359, 409, 434, 448, 467, 529, 534, 565, 595, 609, 613, 650, 678, 701, 716, 739, 794, 852, 934, 991, 1026, 1081, 1095, 1162, 1199, 1231, 1303, 1318, 1386, 1443, 1470, 1498, 1622, 1637, 2154, 3202, 3225, 3456, 3775, 3789, 3856
Zero-point energy: 333 kJ/mol
Entropy at 298.15 K (vibrations below 60 cm^-1 counted as 60): 422.4 J/(mol K)
Rotational constants (GHz): 1.338, 0.811, 0.505

### C[C@@H](Cc1ccco1)OC(=O)CP(C)C, C11H17O3P

Vibrational wavenumbers, cm⁻¹: 24, 26, 37, 44, 74, 97, 120, 142, 180, 208, 213, 238, 247, 258, 281, 305, 334, 354, 395, 447, 470, 585, 611, 661, 678, 710, 727, 744, 768, 783, 799, 823, 840, 859, 879, 888, 901, 912, 928, 947, 953, 974, 1001, 1027, 1080, 1096, 1118, 1142, 1176, 1180, 1214, 1230, 1250, 1297, 1301, 1322, 1329, 1336, 1381, 1398, 1424, 1431, 1456, 1462, 1467, 1477, 1479, 1480, 1496, 1506, 1549, 1642, 1767, 3028, 3034, 3049, 3058, 3079, 3084, 3114, 3123, 3124, 3131, 3131, 3131, 3141, 3143, 3256, 3267, 3291
Zero-point energy: 695 kJ/mol
Entropy at 298.15 K (vibrations below 60 cm^-1 counted as 60): 549.8 J/(mol K)
Rotational constants (GHz): 1.474, 0.213, 0.203

### CCCC(=O)N(C)CCO, C7H15NO2

Vibrational wavenumbers, cm⁻¹: 27, 44, 87, 91, 122, 148, 182, 215, 262, 308, 311, 373, 420, 474, 512, 546, 599, 611, 734, 822, 878, 887, 903, 931, 1051, 1073, 1081, 1105, 1120, 1136, 1152, 1168, 1228, 1262, 1287, 1302, 1325, 1368, 1381, 1392, 1404, 1416, 1458, 1465, 1471, 1487, 1488, 1498, 1505, 1512, 1519, 1526, 1541, 1689, 3000, 3028, 3030, 3036, 3037, 3053, 3056, 3076, 3097, 3099, 3114, 3116, 3130, 3170, 3670
Zero-point energy: 584 kJ/mol
Entropy at 298.15 K (vibrations below 60 cm^-1 counted as 60): 452.9 J/(mol K)
Rotational constants (GHz): 2.235, 0.770, 0.652